**Heats of reaction, calculated (gas phase, 298.15 K, ±0.02 to 0.06 eV)**

reaction: type; heat of reaction (eV); ΔG (eV)
- COCC(=O)OCN(C)C + methane (C) → CC(=O)OCN(C)C + dimethyl ether (COC): exchange of groups with methane; 0.088; -0.010
- COCC(=O)OCN(C)C + chlorine (ClCl) → COCC(=O)OCN(C)CCl + hydrogen chloride (Cl): chlorination of a saturated carbon; -1.367; -1.329
- COCC(=O)OCN(C)C + methane (C) → CCOC + CN(C)COC=O: exchange of groups with methane; 0.258; 0.167
- COCC(=O)OCN(C)C + chlorine (ClCl) → CN(C)COC(=O)COCCl + hydrogen chloride (Cl): chlorination of a saturated carbon; -1.372; -1.334
- CC(C)(C)c1cc(C(=O)Nc2ccc3c(c2)CCNC3)cnc1Cl + methane (C) → Cc1cnc(Cl)c(C(C)(C)C)c1 + O=CNc1ccc2c(c1)CCNC2: exchange of groups with methane; 0.344; 0.166
- CC(C)(C)c1cc(C(=O)Nc2ccc3c(c2)CCNC3)cnc1Cl + chlorine (ClCl) → CC(C)(C)c1c(Cl)ncc(C(=O)Nc2ccc3c(c2)CCNC3)c1Cl + hydrogen chloride (Cl): chlorination of the aromatic ring; -0.606; -0.576
- CC(C)(C)c1cc(C(=O)Nc2ccc3c(c2)CCNC3)cnc1Cl + nitric acid (O[N+](=O)[O-]) → CC(C)(C)c1cc(C(=O)Nc2ccc3c(c2)CCNC3)c([N+](=O)[O-])nc1Cl + water (O): nitration of the aromatic ring with nitric acid; -1.073; -0.993
- CC(C)(C)c1cc(C(=O)Nc2ccc3c(c2)CCNC3)cnc1Cl + chlorine (ClCl) → CC(C)(C)c1cc(C(=O)Nc2ccc3c(c2)CCNC3Cl)cnc1Cl + hydrogen chloride (Cl): chlorination of a saturated carbon; -1.386; -1.361
- O=C(Cc1ccco1)SCC1CO1 + chlorine (ClCl) → O=C(Cc1occc1Cl)SCC1CO1 + hydrogen chloride (Cl): chlorination of the aromatic ring; -1.150; -1.127
- O=C(Cc1ccco1)SCC1CO1 + water (O) → O=C(Cc1ccco1)SCC(O)CO: opening of the epoxide with water; -1.077; -0.561
- O=C(Cc1ccco1)SCC1CO1 + nitric acid (O[N+](=O)[O-]) → O=C(Cc1occc1[N+](=O)[O-])SCC1CO1 + water (O): nitration of the aromatic ring with nitric acid; -1.245; -1.166
- C=Cc1nnco1 + hydrogen chloride (Cl) → ClCCc1nnco1: addition of hydrogen chloride to the C=C bond; -0.547; -0.115
- C=Cc1nnco1 + chlorine (ClCl) → C=Cc1nnc(Cl)o1 + hydrogen chloride (Cl): chlorination of the aromatic ring; -1.065; -1.044
- C=Cc1nnco1 + hydrogen bromide (Br) → BrCCc1nnco1: addition of hydrogen bromide to the C=C bond; -0.636; -0.204
- C=Cc1nnco1 + hydrogen bromide (Br) → CC(Br)c1nnco1: addition of hydrogen bromide to the C=C bond; -0.621; -0.169
- COC(=O)c1cnc(CN)cn1 + water (O) → methanol (CO) + NCc1cnc(C(=O)O)cn1: hydrolysis of the C(=O)-O bond; 0.115; 0.076
- COC(=O)c1cnc(CN)cn1 + nitric acid (O[N+](=O)[O-]) → COC(=O)c1cnc(CN)c([N+](=O)[O-])n1 + water (O): nitration of the aromatic ring with nitric acid; -1.088; -1.012
- COC(=O)c1cnc(CN)cn1 + chlorine (ClCl) → NCc1cnc(C(=O)OCCl)cn1 + hydrogen chloride (Cl): chlorination of a saturated carbon; -1.198; -1.162
- COC(=O)c1cnc(CN)cn1 + methane (C) → methyl formate (COC=O) + Cc1cnc(CN)cn1: exchange of groups with methane; 0.204; 0.086